# Computed tautomers (gas phase, 298.15 K, from a machine-learned potential, ±0.5 kcal/mol)

tautomer A: tautomer B, ΔH (A to B) (kcal/mol), ΔG (A to B) (kcal/mol)
- COc1ccc2cccc(NC(C)=O)c2c1: C=C(O)Nc1cccc2ccc(OC)cc12, 22.6, 23.1
- COc1ccc2cccc(NC(C)=O)c2c1: COc1ccc2cccc(N=C(C)O)c2c1, 8.2, 8.6
- CC(C)CNC(=O)NCCN: CC(C)CNC(O)=NCCN, 13.6, 13.4
- CC(C)CNC(=O)NCCN: CC(C)CN=C(O)NCCN, 16.6, 16.6
- COCOc1cccc(S)c1: COCOC1=CC=CC(=S)C1, 21.6, 21.9
- CC(=O)C1COOO1: CC(O)=C1COOO1, 10.8, 10.8
- CC(=O)C1COOO1: C=C(O)C1COOO1, 10.3, 10.8
- CP(C)C(=O)C1CO1: CP(C)C(O)=C1CO1, 18.6, 18.2
- CCC(CN(C)C)C(=O)OC: CCC(CN(C)C)=C(O)OC, 20.9, 21.0